**Isomers of C9H12O4, computed (isolated molecules, 298.15 K, ±0.02 eV)**

{"isomer": "C=CCC(=O)O[C@@H](C=C)CC(=O)O", "delta_h_relative_to_the_lowest_isomer_listed_ev": 0.000}
{"isomer": "C=C[C@@H](OC(=O)CC(C)=O)C(C)=O", "delta_h_relative_to_the_lowest_isomer_listed_ev": 0.055}
{"isomer": "C=CCC(=O)O[C@@H](C=C)C(=O)OC", "delta_h_relative_to_the_lowest_isomer_listed_ev": 0.561}
{"isomer": "C=C[C@@H](OC/C=C/C(C)=O)C(=O)O", "delta_h_relative_to_the_lowest_isomer_listed_ev": 0.851}
{"isomer": "C=C[C@@H](C=O)OC/C=C\\OC(C)=O", "delta_h_relative_to_the_lowest_isomer_listed_ev": 1.451}
{"isomer": "C=C[C@@H](OC/C=C/[C@@H]1CO1)C(=O)O", "delta_h_relative_to_the_lowest_isomer_listed_ev": 2.145}